A distorted molecule, computed positions (Å) and forces (meV/Å, ±9). Atoms in the order of the SMILES, hydrogens last

CC(=O)CCC(=O)C(=O)COC(F)(F)F

Energy above the relaxed shape: 6129 meV

atom x y z Fx Fy Fz
C1 1.657 0.414 3.431 -5047 -4037 4011
C2 0.648 0.081 2.318 3163 2814 -2920
O3 0.667 0.814 1.289 -402 -977 2095
C4 -0.104 -1.149 2.232 -6840 4728 4164
C5 -1.165 -1.129 1.145 -1366 1652 1483
C6 -0.423 -0.916 -0.081 4156 -6385 -2431
O7 0.517 -1.826 -0.517 -4462 4751 2355
C8 -0.783 0.074 -1.039 -758 4803 -3964
O9 -1.849 0.662 -1.240 1043 -1857 1496
C10 0.384 0.541 -1.971 -1507 -4477 -4585
O11 -0.114 1.543 -3.102 5541 3387 16698
C12 -0.434 1.162 -4.101 -8378 -3435 -16629
F13 0.480 0.662 -4.991 -649 -90 1131
F14 -1.069 2.275 -4.834 1582 -1525 977
F15 -1.612 0.249 -4.185 2814 737 712
H16 2.133 -0.564 3.846 -61 1929 -1226
H17 2.164 1.294 3.263 1396 1395 -300
H18 0.873 0.544 4.482 2147 161 -2894
H19 -0.607 -1.216 3.308 510 -17 -1970
H20 0.439 -1.917 2.253 4662 -6187 -409
H21 -1.933 -0.286 1.306 1444 -908 -249
H22 -1.808 -2.002 1.161 456 -516 -290
H23 0.708 -0.427 -2.713 -764 2538 2385
H24 1.231 0.808 -1.429 1318 1516 358

Bond to hydrogen, length, relaxed length, force on H away from its neighbour:
C1–H16 1.164 1.090 -2083
C1–H17 1.029 1.085 1929
C1–H18 1.318 1.090 -3570
C4–H19 1.190 1.090 -1996
C4–H20 0.941 1.094 7732
C5–H21 1.152 1.088 -1662
C5–H22 1.084 1.091 141
C10–H23 1.262 1.089 -3545
C10–H24 1.040 1.089 1649